## Geometry, calculated (gas phase, Å, at the energy minimum)

### CC(=O)CCC(=N)C(F)(F)F, C6H8F3NO

Rotational constants (GHz): 2.339, 0.567, 0.559

19
CC(=O)CCC(=N)C(F)(F)F
C -0.188 -0.858 2.800
C 0.471 -0.122 1.669
O 0.735 1.058 1.728
C 0.816 -0.943 0.440
C 0.881 -0.092 -0.812
C -0.476 0.413 -1.206
N -1.524 0.116 -0.559
C -0.502 1.305 -2.439
F -1.736 1.708 -2.741
F -0.019 0.651 -3.502
F 0.249 2.392 -2.261
H -0.231 -0.230 3.684
H 0.346 -1.784 3.016
H -1.197 -1.129 2.488
H 1.792 -1.400 0.629
H 0.096 -1.752 0.330
H 1.301 -0.652 -1.648
H 1.530 0.769 -0.645
H -2.346 0.552 -0.973

### COc1ccc(/C=C/OCCC#N)cc1, C12H13NO2

Rotational constants (GHz): 2.559, 0.167, 0.159

28
COc1ccc(/C=C/OCCC#N)cc1
C -2.901 1.151 4.589
O -1.630 1.605 4.172
C -1.178 1.152 2.973
C 0.065 1.639 2.566
C 0.608 1.232 1.361
C -0.061 0.327 0.527
C 0.565 -0.102 -0.731
C 0.346 -1.306 -1.274
O 0.858 -1.791 -2.435
C 1.683 -0.912 -3.169
C 2.087 -1.671 -4.421
C 2.915 -0.843 -5.294
N 3.567 -0.169 -5.970
C -1.311 -0.129 0.939
C -1.871 0.267 2.152
H -3.080 1.607 5.557
H -2.921 0.064 4.689
H -3.680 1.463 3.890
H 0.585 2.333 3.209
H 1.575 1.613 1.062
H 1.250 0.595 -1.194
H -0.288 -2.044 -0.805
H 2.563 -0.634 -2.585
H 1.135 -0.002 -3.425
H 1.197 -1.983 -4.964
H 2.643 -2.566 -4.147
H -1.879 -0.789 0.297
H -2.844 -0.107 2.429

### CS[C@H]1[C@H](OCN)CCC[C@H]1C(F)F, C9H17F2NOS

Rotational constants (GHz): 0.624, 0.445, 0.409

31
CS[C@H]1[C@H](OCN)CCC[C@H]1C(F)F
C 2.484 -1.938 1.171
S 1.329 -0.741 1.865
C 0.610 -0.120 0.307
C -0.695 -0.859 -0.024
O -1.123 -0.526 -1.338
C -0.500 -1.315 -2.352
N -0.987 -0.977 -3.645
C -1.812 -0.480 0.936
C -2.025 1.028 0.991
C -0.730 1.749 1.351
C 0.362 1.390 0.348
C 1.632 2.159 0.609
F 2.592 1.800 -0.292
F 1.407 3.490 0.427
H 2.983 -2.423 2.006
H 3.225 -1.437 0.552
H 1.958 -2.692 0.589
H 1.353 -0.330 -0.462
H -0.512 -1.939 0.039
H 0.582 -1.165 -2.333
H -0.711 -2.369 -2.150
H -1.992 -1.079 -3.680
H -0.769 -0.016 -3.868
H -2.722 -0.990 0.621
H -1.548 -0.852 1.928
H -2.372 1.380 0.018
H -2.802 1.266 1.717
H -0.880 2.828 1.358
H -0.411 1.460 2.358
H 0.029 1.681 -0.652
H 2.043 2.018 1.606

### CS[C@H]1[C@@H](OCN)CCC[C@@H]1C(F)F, C9H17F2NOS

Rotational constants (GHz): 0.773, 0.438, 0.344

31
CS[C@H]1[C@@H](OCN)CCC[C@@H]1C(F)F
C 0.912 -3.356 -0.620
S 0.283 -1.819 -1.329
C 0.322 -0.745 0.143
C 0.916 0.598 -0.269
O 0.083 1.113 -1.298
C 0.792 1.898 -2.256
N -0.066 2.340 -3.301
C 0.997 1.561 0.911
C -0.364 1.745 1.568
C -0.948 0.403 1.988
C -1.053 -0.544 0.791
C -1.674 -1.861 1.182
F -2.890 -1.660 1.758
F -0.901 -2.497 2.116
H 1.920 -3.218 -0.235
H 0.941 -4.081 -1.430
H 0.268 -3.732 0.171
H 0.995 -1.215 0.865
H 1.917 0.413 -0.674
H 1.233 2.769 -1.764
H 1.593 1.287 -2.679
H -0.810 2.915 -2.934
H -0.487 1.548 -3.767
H 1.397 2.517 0.570
H 1.709 1.158 1.637
H -1.041 2.229 0.860
H -0.277 2.402 2.433
H -0.312 -0.055 2.750
H -1.934 0.536 2.432
H -1.715 -0.106 0.038
H -1.808 -2.541 0.344

### CS[C@@H]1[C@H](C(F)F)CCC[C@@H]1OCN, C9H17F2NOS

Rotational constants (GHz): 0.763, 0.419, 0.376

31
CS[C@@H]1[C@H](C(F)F)CCC[C@@H]1OCN
C -1.129 -0.480 -2.798
S -1.447 -1.079 -1.130
C 0.083 -0.535 -0.300
C 0.447 -1.496 0.838
C 0.686 -2.901 0.343
F 1.188 -3.662 1.357
F 1.628 -2.897 -0.642
C -0.607 -1.460 1.944
C -0.754 -0.042 2.488
C -1.052 0.964 1.380
C -0.014 0.881 0.280
O -0.346 1.836 -0.718
C 0.763 2.303 -1.448
N 1.626 3.113 -0.617
H -0.190 -0.880 -3.175
H -1.119 0.606 -2.817
H -1.943 -0.847 -3.420
H 0.868 -0.576 -1.057
H 1.403 -1.161 1.254
H -0.202 -3.394 -0.046
H -0.325 -2.148 2.740
H -1.565 -1.805 1.541
H -1.541 -0.011 3.241
H 0.176 0.239 2.991
H -2.033 0.771 0.942
H -1.060 1.981 1.772
H 0.967 1.138 0.697
H 1.360 1.473 -1.838
H 0.324 2.840 -2.291
H 1.255 4.046 -0.505
H 2.554 3.183 -1.008

### O=C(O)c1cccc(NCCl)c1, C8H8ClNO2

Rotational constants (GHz): 2.006, 0.370, 0.333

20
O=C(O)c1cccc(NCCl)c1
O 0.549 -0.003 3.575
C 1.131 0.608 2.714
O 2.128 1.471 2.992
C 0.843 0.505 1.262
C 1.551 1.241 0.313
C 1.218 1.097 -1.026
C 0.198 0.239 -1.424
C -0.499 -0.507 -0.472
N -1.495 -1.425 -0.821
C -1.997 -1.519 -2.125
Cl -2.970 -0.065 -2.682
C -0.170 -0.363 0.875
H 2.225 1.458 3.953
H 2.336 1.912 0.623
H 1.747 1.667 -1.776
H -0.062 0.176 -2.470
H -2.167 -1.598 -0.092
H -2.679 -2.355 -2.204
H -1.198 -1.610 -2.852
H -0.692 -0.928 1.637